## Acidities of O=C(O)COCS (computed, isolated molecules, 298.15 K, ±1.8 kJ/mol)

ion formed: atom, deprotonation enthalpy (kJ/mol)
O=C(O)COC[S-]: S, 1383.0
O=C([O-])COCS: O, 1402.5
O=C(O)[CH-]OCS: C, 1512.0